Computed conformers (isolated molecules, atoms numbered as in the SMILES, hydrogens last, ±0.1 kcal/mol):

CP(C)[C@@H]1[C@H]2[C@H](N)[C@H]21:

conformer,shape,ΔE (kcal/mol)
1,C1-P2-C4-C5 -96°; C5-C6-N7-H18 -155°,0.00
2,C1-P2-C4-C5 -95°; C5-C6-N7-H18 -40°,0.12
3,C1-P2-C4-C5 144°; C5-C6-N7-H18 -154°,1.57
4,C1-P2-C4-C5 30°; C5-C6-N7-H18 88°,2.08

C#CCC=C=CN(C)C:

conformer,shape,ΔE (kcal/mol)
1,C2-C3-C4-C5 -122°; C5-C6-N7-C8 -8°,0.00
2,C2-C3-C4-C5 -119°; C5-C6-N7-C8 -141°,0.01
3,C2-C3-C4-C5 -124°; C5-C6-N7-C8 140°,0.20
4,C2-C3-C4-C5 -125°; C5-C6-N7-C8 -8°,0.25